Bonds broken and formed, computed (gas phase, 298.15 K, bond dissociation enthalpies in kJ/mol, machine-learned potential, ±2 kJ/mol)

CC(=O)Oc1ccc(C(C)(C)C)o1 + methane, C -> acetone, CC(C)=O + CC(C)(C)c1ccc(O)o1; broken C-O in CC(=O)Oc1ccc(C(C)(C)C)o1 224.0, C-H in methane, C 438.0; formed C-C in acetone, CC(C)=O 352.2, O-H in CC(C)(C)c1ccc(O)o1 272.1; ΔH 662.0 - 624.3 = 37.7 kJ/mol

NCNC(=O)OCN + hydrogen fluoride, F -> NCOC(=O)NCF + ammonia, N; broken C-N in NCNC(=O)OCN 341.1, F-H in hydrogen fluoride, F 570.3; formed C-F in NCOC(=O)NCF 457.3, N-H in ammonia, N 448.6; ΔH 911.4 - 905.9 = 5.5 kJ/mol